Calculated geometry (gas phase, Å, at the energy minimum):

23
C8H12O2S
H -0.1572 3.1453 -0.6772
H 1.2586 -0.1542 -2.3081
C -1.5113 -2.2320 0.3753
C 0.0130 2.2604 -0.0752
H -3.0078 -2.9355 -0.9244
H 0.9192 1.6043 1.8034
C 1.1701 3.6667 1.5624
H 1.7016 3.7977 2.4927
H -0.9159 -2.3542 1.2688
H 2.3412 -1.5497 -2.0560
H 0.5695 -1.7877 -1.9992
C 0.7302 2.4640 1.1726
C -2.4562 -3.0812 -0.0080
H -2.6688 -3.9405 0.6059
S 1.4587 -0.8146 -0.0209
H -0.9786 1.0396 -1.4751
H 1.0084 4.5439 0.9500
C 1.3873 -1.1025 -1.7900
H -0.4196 -0.1534 1.2420
O -1.2121 -1.1302 -0.3901
C -0.2963 -0.2239 0.1581
C -0.4559 1.0877 -0.5291
O 1.5218 -2.1501 0.6221

Structure: C=C/C=C\[C@@H](OC=C)[S@](C)=O

30
C10H18OSi
C -0.4502 -1.0930 2.4040
H 1.0533 -1.9057 -0.5914
H 2.5338 -0.0003 1.6250
H -3.2910 0.6523 -0.7565
H -0.4498 -0.0101 2.3642
H -1.0018 -2.7777 3.5508
H -2.4764 -0.6270 0.1463
H -1.7139 -0.0939 -3.4040
H -0.6673 3.1116 -0.7745
H 3.7645 0.8171 -1.0896
H 4.3004 0.3807 1.2211
C 0.1254 -1.8168 1.2833
C -2.3966 0.4103 -0.1798
H 0.2327 2.6506 -2.2202
H 0.0375 -0.2860 -3.2947
Si -0.8696 0.6840 -1.2153
C 3.2743 0.2969 0.9005
C 2.9957 0.5451 -0.3799
C -0.8970 -0.3844 -2.7417
C -0.9737 -1.6983 3.4779
O 1.7860 0.5165 -0.9942
H -1.3843 -1.1316 4.2999
H 0.1415 -2.8971 1.3707
C -0.6910 2.4837 -1.6664
C 0.6398 -1.2594 0.1747
C 0.6513 0.1930 -0.1737
H 0.6796 0.8184 0.7260
H -2.3967 1.0418 0.7101
H -1.5254 2.8156 -2.2861
H -1.0315 -1.4362 -2.4864

Structure: C=C/C=C\[C@@H](OC=C)[Si](C)(C)C

29
C14H13NO
C -1.2667 -2.9487 -1.0075
H -2.3176 -0.0329 1.0055
H -1.8062 -3.7786 -1.4346
C 0.1713 -0.9324 0.3652
C 4.5313 0.5297 2.2040
H 0.8082 -1.4585 -0.3523
H -0.5458 2.1367 -3.0717
H -3.6520 1.7064 -0.1550
H 5.1212 1.0559 2.9391
C -1.2517 -2.8258 0.3197
C -2.1778 2.0283 -1.6809
H 2.6863 0.9943 3.0914
C 3.1962 0.4895 2.2790
H 5.0599 0.0332 1.4011
H -0.7835 -2.2581 -1.6797
C -2.9523 3.0265 -2.3602
C 1.0271 -0.2500 1.3842
C 2.3624 -0.2072 1.3148
O -0.6259 -1.8797 1.0678
C -1.9296 0.4517 0.1210
C -0.9249 1.6643 -2.1775
H 0.7876 0.4116 -1.9011
H -1.7695 -3.5211 0.9643
N -3.5754 3.8327 -2.9106
C -0.6798 0.0828 -0.3698
H 2.8716 -0.7138 0.5006
C -0.1844 0.6953 -1.5185
H 0.5000 0.2475 2.1912
C -2.6800 1.4202 -0.5293

Structure: C=C/C=C/[C@@H](OC=C)c1ccc(C#N)cc1

28
C13H13ClO
C 1.3822 3.0949 0.4799
C -0.2457 -1.8825 -0.0789
C -0.5994 -3.5675 1.5831
C -0.0897 -0.9186 0.9177
H 1.1390 0.5701 -2.1211
C 0.1518 1.1068 -3.8817
C -0.4534 -2.6254 2.5887
C 0.1940 0.5126 0.5093
H 1.1451 0.5404 -0.0289
C -0.9218 1.0531 -0.3391
Cl -0.9197 -5.2188 1.9962
H -0.1808 -1.5961 -1.1208
H -1.8214 1.2924 0.2155
H 1.8422 4.0638 0.5890
C 0.2158 0.9351 -2.5552
C -0.1960 -1.2994 2.2509
H 1.3100 2.6754 -0.5101
H -0.0754 -0.5608 3.0279
O 0.3282 1.2831 1.6969
H -0.7544 1.4617 -4.3543
H -0.5391 -2.9244 3.6228
H -0.6150 -3.9552 -0.5251
H -1.8008 1.5895 -2.1494
C -0.4955 -3.2079 0.2451
H 0.9977 0.8956 -4.5182
C 0.9193 2.4995 1.5790
C -0.9036 1.2148 -1.6697
H 0.9864 2.9677 2.5504

Structure: C=C/C=C\[C@@H](OC=C)c1ccc(Cl)cc1

25
C11H12O2
H -1.4158 0.9710 -1.4067
C -1.7543 0.2568 2.9165
O -1.3538 0.3298 1.6157
C 1.0436 0.6017 -0.2063
H 0.6833 -0.8778 -2.4654
C -1.0309 2.8060 -2.3304
H 1.6755 -2.2877 -3.1356
H -2.5560 0.9136 3.1961
C 1.5298 -2.2508 -1.0720
H -1.1288 -0.9265 4.6244
C 1.2655 -1.7670 -2.2854
C 0.6110 1.6416 -0.9317
C 0.2599 -0.6435 0.1072
H -2.0041 2.8734 -2.7927
H 2.1413 -3.1295 -0.9278
H 2.0307 0.6267 0.2390
O 1.1095 -1.7818 0.1313
C -0.3459 -0.5703 1.4698
C -0.0970 -1.2093 2.6375
H -0.5350 -0.8028 -0.6270
C -0.6907 1.7584 -1.5693
H 0.6449 -1.9707 2.7924
C -1.0245 -0.6648 3.5868
H -0.3384 3.6197 -2.5007
H 1.2803 2.4838 -1.0657

Structure: C=C/C=C\[C@@H](OC=C)c1ccco1

22
C9H11NO
C -1.5167 0.7230 0.2792
C 0.5259 -0.2965 -0.7278
H -1.9218 1.0192 1.2482
H -2.7014 0.9695 -2.1941
O 0.5660 0.9081 1.3766
H -3.6834 -0.5940 -2.1133
H 2.1894 0.9750 -0.4713
H -2.7893 -1.0684 0.0886
C 2.2887 -0.0539 -2.3559
H 1.9504 1.1190 2.8093
H 1.6319 -1.6553 1.4842
C -0.1808 0.0291 0.5525
H 0.0298 -1.0040 -1.3803
H -1.3306 1.6291 -0.2979
H 2.7711 -1.1499 2.8498
C -2.9816 0.0803 -1.6449
N 2.7951 -0.3046 -3.3672
C 1.6773 0.2647 -1.1039
C -2.4852 -0.1672 -0.4342
H -0.3727 -0.8998 1.1013
C 1.5451 0.3657 2.1496
C 1.9927 -0.8890 2.1515

Structure: C=CC[C@@H](/C=C/C#N)OC=C